**Bond lengths and angles of CN(/C=C\C(=O)O)CCO, calculated (gas phase, atoms numbered as in the SMILES, hydrogens last)**

{"bond": "C1-N2", "length_angstrom": 1.449}
{"bond": "N2-C3", "length_angstrom": 1.340}
{"bond": "C3=C4", "length_angstrom": 1.370}
{"bond": "C4-C5", "length_angstrom": 1.440}
{"bond": "C5=O6", "length_angstrom": 1.224}
{"bond": "C5-O7", "length_angstrom": 1.354}
{"bond": "N2-C8", "length_angstrom": 1.450}
{"bond": "C8-C9", "length_angstrom": 1.526}
{"bond": "C9-O10", "length_angstrom": 1.404}

{"angle": "C1-N2-C3", "value_degrees": 119.1}
{"angle": "C1-N2-C8", "value_degrees": 115.7}
{"angle": "C3-N2-C8", "value_degrees": 125.0}
{"angle": "N2-C3-C4", "value_degrees": 134.0}
{"angle": "C3-C4-C5", "value_degrees": 131.0}
{"angle": "C4-C5-O6", "value_degrees": 129.5}
{"angle": "C4-C5-O7", "value_degrees": 111.1}
{"angle": "O6-C5-O7", "value_degrees": 119.3}
{"angle": "N2-C8-C9", "value_degrees": 112.8}
{"angle": "C8-C9-O10", "value_degrees": 112.7}